**Computed reaction enthalpies from bond strengths (gas phase, 298.15 K, bond dissociation enthalpies in kcal/mol, from a machine-learned potential, ±0.5 kcal/mol)**

NCCC(O)=CC1CO1 + ClCl (chlorine) → Cl (hydrogen chloride) + NCCC(O)=CC1(Cl)CO1; broken H-C in NCCC(O)=CC1CO1 94.7, Cl-Cl in ClCl (chlorine) 57.8; formed H-Cl in Cl (hydrogen chloride) 103.0, C-Cl in NCCC(O)=CC1(Cl)CO1 79.0; ΔH 152.5 - 182.0 = -29.5 kcal/mol

O=C(O)C=C(O)CF + F (hydrogen fluoride) → O=C(O)C=C(O)F + CF (fluoromethane); broken C-C in O=C(O)C=C(O)CF 103.7, F-H in F (hydrogen fluoride) 136.3; formed C-F in O=C(O)C=C(O)F 129.9, C-H in CF (fluoromethane) 101.0; ΔH 240.0 - 230.9 = 9.1 kcal/mol

OC(=CCl)CBr + O (water) → OC=C(O)CBr + Cl (hydrogen chloride); broken C-Cl in OC(=CCl)CBr 98.4, O-H in O (water) 118.6; formed C-O in OC=C(O)CBr 112.2, Cl-H in Cl (hydrogen chloride) 103.0; ΔH 217.0 - 215.2 = 1.8 kcal/mol